**Torsional profiles, computed (gas phase, the rest relaxed at each angle, atoms numbered as in the SMILES, hydrogens last, ±0.4 kJ/mol)**

C=CC(=C)S

C1-C2-C3-C4 angle (degrees)  energy (kJ/mol)
0                            14.1
15                           13.0
30                           11.1
45                           10.8
60                           12.8
75                           16.3
90                           19.6
105                          20.6
120                          17.2
135                          11.1
150                          5.2
165                          1.3
180                          0.0
195                          1.3
210                          5.2
225                          11.1
240                          17.2
255                          20.6
270                          19.6
285                          16.3
300                          12.8
315                          10.8
330                          11.1
345                          13.0

C1=C(c2ccncc2)C1

C1-C2-C3-C4 angle (degrees)  energy (kJ/mol)
0                            0.0
15                           0.7
30                           2.7
45                           5.9
60                           10.2
75                           14.6
90                           17.2
105                          14.7
120                          10.0
135                          5.8
150                          2.6
165                          0.6
180                          0.0
195                          0.6
210                          2.6
225                          5.8
240                          10.0
255                          14.7
270                          17.2
285                          14.6
300                          10.2
315                          5.9
330                          2.7
345                          0.7

C=C(C)[C@@H]1CC1=O

C1-C2-C4-C5 angle (degrees)  energy (kJ/mol)
0                            1.7
15                           4.2
30                           6.3
45                           6.5
60                           4.5
75                           1.7
90                           0.0
105                          0.5
120                          3.4
135                          7.5
150                          10.6
165                          10.0
180                          6.4
195                          2.8
210                          1.0
225                          1.1
240                          2.9
255                          6.5
270                          10.4
285                          11.1
300                          7.7
315                          3.2
330                          0.4
345                          0.0

CC(=O)SCBr

C1-C2-S4-C5 angle (degrees)  energy (kJ/mol)
0                            14.8
15                           15.8
30                           20.2
45                           27.6
60                           35.3
75                           41.4
90                           41.6
105                          35.2
120                          26.3
135                          16.2
150                          6.6
165                          0.4
180                          0.0
195                          0.4
210                          6.6
225                          16.2
240                          26.3
255                          35.2
270                          41.6
285                          41.4
300                          35.3
315                          27.6
330                          20.2
345                          15.8

COc1ccc([C@@H](C)Cl)cc1

C1-O2-C3-C4 angle (degrees)  energy (kJ/mol)
0                            0.0
15                           1.1
30                           4.5
45                           8.9
60                           11.9
75                           13.1
90                           13.4
105                          13.0
120                          12.1
135                          9.5
150                          5.3
165                          1.9
180                          0.7
195                          2.1
210                          5.6
225                          9.9
240                          12.6
255                          13.5
270                          13.9
285                          13.6
300                          12.3
315                          9.2
330                          4.7
345                          1.2